## Conformers, calculated (gas phase, atoms numbered as in the SMILES, hydrogens last, from a machine-learned potential, ±0.1 kcal/mol)

### CC(=O)N[C@H]1O[C@H]1c1ccc(N)cc1

conformer: shape | relative energy (kcal/mol)
1: C1-C2-N4-C5 -180°; C2-N4-C5-O6 113°; O6-C7-C8-C9 5°; C10-C11-N12-H23 -26° | 0.00
2: C1-C2-N4-C5 -178°; C2-N4-C5-O6 112°; O6-C7-C8-C9 -176°; C10-C11-N12-H23 157° | 0.00
3: C1-C2-N4-C5 -178°; C2-N4-C5-O6 113°; O6-C7-C8-C9 -176°; C10-C11-N12-H23 26° | 0.07
4: C1-C2-N4-C5 180°; C2-N4-C5-O6 112°; O6-C7-C8-C9 5°; C10-C11-N12-H23 156° | 0.17
5: C1-C2-N4-C5 166°; C2-N4-C5-O6 -156°; O6-C7-C8-C9 -23°; C10-C11-N12-H23 -156° | 2.02

### O=C(O)[C@H](Cc1ccccc1)NO

1: O1-C2-O3-H14 -1°; O1-C2-C4-C5 70°; C2-C4-C5-C6 58°; C4-C5-C6-C7 -97°; C2-C4-N12-O13 -58° | 0.00
2: O1-C2-O3-H14 0°; O1-C2-C4-C5 115°; C2-C4-C5-C6 177°; C4-C5-C6-C7 -77°; C2-C4-N12-O13 -69° | 0.03
3: O1-C2-O3-H14 178°; O1-C2-C4-C5 -25°; C2-C4-C5-C6 174°; C4-C5-C6-C7 -86°; C2-C4-N12-O13 77° | 0.05
4: O1-C2-O3-H14 1°; O1-C2-C4-C5 100°; C2-C4-C5-C6 -63°; C4-C5-C6-C7 90°; C2-C4-N12-O13 -64° | 0.39
5: O1-C2-O3-H14 1°; O1-C2-C4-C5 -68°; C2-C4-C5-C6 -63°; C4-C5-C6-C7 -85°; C2-C4-N12-O13 176° | 0.75

### COCCC(=N)c1ccc([N+](=O)[O-])cc1

1: C1-O2-C3-C4 178°; O2-C3-C4-C5 69°; C3-C4-C5-N6 -13°; C4-C5-C7-C8 11°; C9-C10-N11-O12 -179°; hydrogen bond N6-H···O2 2.21 Å | 0.00
2: C1-O2-C3-C4 177°; O2-C3-C4-C5 -66°; C3-C4-C5-N6 -68°; C4-C5-C7-C8 141°; C9-C10-N11-O12 -1° | 0.37
3: C1-O2-C3-C4 -176°; O2-C3-C4-C5 66°; C3-C4-C5-N6 79°; C4-C5-C7-C8 18°; C9-C10-N11-O12 178° | 0.55
4: C1-O2-C3-C4 -180°; O2-C3-C4-C5 -175°; C3-C4-C5-N6 -103°; C4-C5-C7-C8 7°; C9-C10-N11-O12 179° | 0.74

### CO[C@H]1C[C@H](S(C)(=O)=O)OC1=O

1: C1-O2-C3-C4 165°; C4-C5-S6-C7 -171° | 0.00
2: C1-O2-C3-C4 175°; C4-C5-S6-C7 -170° | 1.45
3: C1-O2-C3-C4 78°; C4-C5-S6-C7 -170° | 1.77
4: C1-O2-C3-C4 -69°; C4-C5-S6-C7 -171° | 2.43

### CO[C@H]1C[C@@H](S(C)(=O)=O)OC1=O

1: C1-O2-C3-C4 167°; C4-C5-S6-C7 171° | 0.00
2: C1-O2-C3-C4 -68°; C4-C5-S6-C7 170° | 0.94
3: C1-O2-C3-C4 167°; C4-C5-S6-C7 71° | 1.32
4: C1-O2-C3-C4 72°; C4-C5-S6-C7 170° | 1.56
5: C1-O2-C3-C4 75°; C4-C5-S6-C7 72° | 3.07

### COC(=O)CC(=O)OCCC(=O)O

1: C1-O2-C3-O4 1°; O2-C3-C5-C6 -172°; C3-C5-C6-O7 94°; C5-C6-O8-C9 171°; C6-O8-C9-C10 -82°; hydrogen bond O13-H···O4 1.87 Å | 0.00
2: C1-O2-C3-O4 -1°; O2-C3-C5-C6 177°; C3-C5-C6-O7 101°; C5-C6-O8-C9 173°; C6-O8-C9-C10 -77° | 0.09
3: C1-O2-C3-O4 -5°; O2-C3-C5-C6 -85°; C3-C5-C6-O7 4°; C5-C6-O8-C9 -178°; C6-O8-C9-C10 177° | 0.79
4: C1-O2-C3-O4 -4°; O2-C3-C5-C6 -77°; C3-C5-C6-O7 -7°; C5-C6-O8-C9 178°; C6-O8-C9-C10 80° | 0.83
5: C1-O2-C3-O4 3°; O2-C3-C5-C6 81°; C3-C5-C6-O7 -175°; C5-C6-O8-C9 179°; C6-O8-C9-C10 -80° | 1.18